Bonds broken and formed, computed (isolated molecules, 298.15 K, bond dissociation enthalpies in kJ/mol, ±1.8 kJ/mol)

O=C(F)CCCO + Cl -> O=C(Cl)CCCO + F; broken C-F in O=C(F)CCCO 511, Cl-H in Cl 431; formed C-Cl in O=C(Cl)CCCO 355, F-H in F 570; ΔH 942 - 925 = 17 kJ/mol

O=C(F)CF + Cl -> O=C(F)CCl + F; broken C-F in O=C(F)CF 432, Cl-H in Cl 431; formed C-Cl in O=C(F)CCl 310, F-H in F 570; ΔH 863 - 880 = -17 kJ/mol